# Computed bond dissociation enthalpies (gas phase, 298.15 K, some bonds left out, machine-learned potential, ±1.9 kJ/mol)

## CN(C)NC(=S)NN

bond: radicals formed | bond dissociation enthalpy (kJ/mol)
- C-N: methyl radical, [CH3] + C[N]NC(=S)NN | 268
- N-N: C[N]C + [NH]C(=S)NN | 250
- C-N: CN(C)[NH] + NN[C]=S | 309
- C-N: CN(C)N[C]=S + [NH]N | 322
- N-N: CN(C)NC([NH])=S + amino radical, [NH2] | 265
- C-H: [CH2]N(C)NC(=S)NN + hydrogen atom, [H] | 400
- N-H: CN(C)[N]C(=S)NN + hydrogen atom, [H] | 350
- N-H: CN(C)NC(=S)N[NH] + hydrogen atom, [H] | 350

## CNC(=S)NC(=O)O

- C-N: methyl radical, [CH3] + [NH]C(=S)NC(=O)O | 349
- C-N: C[NH] + O=C(O)N[C]=S | 420
- C-N: CN[C]=S + [NH]C(=O)O | 424
- C-N: CNC([NH])=S + O=[C]O | 401
- C-O: CNC(=S)N[C]=O + hydroxyl radical, [OH] | 463
- C-H: [CH2]NC(=S)NC(=O)O + hydrogen atom, [H] | 391
- N-H: C[N]C(=S)NC(=O)O + hydrogen atom, [H] | 423
- N-H: CNC(=S)[N]C(=O)O + hydrogen atom, [H] | 408
- O-H: CNC(=S)NC([O])=O + hydrogen atom, [H] | 426

## COCNC(=S)NCl

- C-O: methyl radical, [CH3] + [O]CNC(=S)NCl | 351
- C-O: methoxy radical, C[O] + [CH2]NC(=S)NCl | 344
- C-N: [CH2]OC + [NH]C(=S)NCl | 353
- C-N: COCN[C]=S + [NH]Cl | 327
- Cl-N: COCNC([NH])=S + chlorine atom, [Cl] | 220
- C-H: [CH2]OCNC(=S)NCl + hydrogen atom, [H] | 408
- C-H: CO[CH]NC(=S)NCl + hydrogen atom, [H] | 392
- N-H: COC[N]C(=S)NCl + hydrogen atom, [H] | 422
- N-H: COCNC(=S)[N]Cl + hydrogen atom, [H] | 373